# Calculated conformers (gas phase, atoms numbered as in the SMILES, hydrogens last, ±0.1 kcal/mol)

## CCOc1conc1OC[C@@](C)(CSC)c1nc(CO)cs1

conformer	shape	ΔE (kcal/mol)
1	C1-C2-O3-C4 -176°; C2-O3-C4-C5 -118°; N7-C8-O9-C10 18°; C8-O9-C10-C11 156°; O9-C10-C11-C12 65°	0.00
2	C1-C2-O3-C4 174°; C2-O3-C4-C5 118°; N7-C8-O9-C10 -16°; C8-O9-C10-C11 -178°; O9-C10-C11-C12 177°	0.57
3	C1-C2-O3-C4 180°; C2-O3-C4-C5 -1°; N7-C8-O9-C10 2°; C8-O9-C10-C11 -176°; O9-C10-C11-C12 -177°	2.36
4	C1-C2-O3-C4 -178°; C2-O3-C4-C5 127°; N7-C8-O9-C10 -6°; C8-O9-C10-C11 -174°; O9-C10-C11-C12 177°	3.01
5	C1-C2-O3-C4 78°; C2-O3-C4-C5 3°; N7-C8-O9-C10 -1°; C8-O9-C10-C11 -178°; O9-C10-C11-C12 -176°	5.27

## c1ccc(-c2ccnc(C3CC3)c2)cc1

conformer	shape	ΔE (kcal/mol)
1	C3-C4-C5-C6 143°; N8-C9-C10-C11 35°	0.00
2	C3-C4-C5-C6 -38°; N8-C9-C10-C11 -149°	1.77
3	C3-C4-C5-C6 37°; N8-C9-C10-C11 118°	3.75